Electron affinities of radicals, computed (isolated molecules, 298.15 K, ±0.6 kcal/mol):

radical	anion	electron affinity (kcal/mol)
[CH2]C(=O)OC(N)C(=O)OCC(C)C	[CH2-]C(=O)OC(N)C(=O)OCC(C)C	51.3
CC(=O)O[C](N)C(=O)OCC(C)C	CC(=O)O[C-](N)C(=O)OCC(C)C	32.0
[CH2]C(=O)OC(N)C(=O)OCC(F)(F)F	[CH2-]C(=O)OC(N)C(=O)OCC(F)(F)F	54.4
CC(=O)O[C](N)C(=O)OCC(F)(F)F	CC(=O)O[C-](N)C(=O)OCC(F)(F)F	38.8
[CH2]C(=O)OC(N)C(=O)OCC1CC1	[CH2-]C(=O)OC(N)C(=O)OCC1CC1	48.3
CC(=O)O[C](N)C(=O)OCC1CC1	CC(=O)O[C-](N)C(=O)OCC1CC1	29.5
[CH2]C(=O)OC(N)C(=O)OCCO	[CH2-]C(=O)OC(N)C(=O)OCCO	54.1
CC(=O)O[C](N)C(=O)OCCO	CC(=O)O[C-](N)C(=O)OCCO	39.9
CC(=O)OC(N)C(=O)OCC[O]	CC(=O)OC(N)C(=O)OCC[O-]	59.6
[CH2]C(=O)OC(N)C(=O)OCCc1ccccc1	[CH2-]C(=O)OC(N)C(=O)OCCc1ccccc1	49.6
CC(=O)O[C](N)C(=O)OCCc1ccccc1	CC(=O)O[C-](N)C(=O)OCCc1ccccc1	32.0
[CH2]C(=O)OC(N)C(=O)OCCl	[CH2-]C(=O)OC(N)C(=O)OCCl	55.6
CC(=O)O[C](N)C(=O)OCCl	CC(=O)O[C-](N)C(=O)OCCl	42.2
[CH2]C(=O)OC(N)C(=O)OCN	[CH2-]C(=O)OC(N)C(=O)OCN	52.7
CC(=O)O[C](N)C(=O)OCN	CC(=O)O[C-](N)C(=O)OCN	34.8
[CH2]C(=O)OC(N)C(=O)OCN(C)C	[CH2-]C(=O)OC(N)C(=O)OCN(C)C	52.7
CC(=O)O[C](N)C(=O)OCN(C)C	CC(=O)O[C-](N)C(=O)OCN(C)C	31.2